**Bonds broken and formed (computed, gas phase, 298.15 K, bond dissociation enthalpies in kJ/mol, ±2 kJ/mol)**

CCOC1CCC(N)CC1 + F -> NC1CCC(F)CC1 + CCO; broken C-O in CCOC1CCC(N)CC1 363, F-H in F 570; formed C-F in NC1CCC(F)CC1 483, O-H in CCO 439; ΔH 933 - 922 = 11 kJ/mol